Calculated bonds broken and formed (gas phase, 298.15 K, bond dissociation enthalpies in kJ/mol, machine-learned potential, ±2 kJ/mol)

CC(=O)CNC(=O)NCC1CC1 + S (hydrogen sulfide) → O=C(NCS)NCC1CC1 + CC=O (acetaldehyde): ΔH 44.4 kJ/mol
  broken: C-C in CC(=O)CNC(=O)NCC1CC1 329.5, S-H in S (hydrogen sulfide) 380.5
  formed: C-S in O=C(NCS)NCC1CC1 292.7, C-H in CC=O (acetaldehyde) 372.9